Bonds broken and formed (calculated, gas phase, 298.15 K, bond dissociation enthalpies in kcal/mol, from a machine-learned potential, ±0.5 kcal/mol)

N#Cc1cccnc1N + chlorine (ClCl) → hydrogen chloride (Cl) + N#Cc1cc(Cl)cnc1N; broken H-C in N#Cc1cccnc1N 115.3, Cl-Cl in chlorine (ClCl) 57.8; formed H-Cl in hydrogen chloride (Cl) 103.0, C-Cl in N#Cc1cc(Cl)cnc1N 97.0; ΔH 173.1 - 200.0 = -26.9 kcal/mol